Bond strengths (calculated, gas phase, 298.15 K, ±0.5 kcal/mol)

NC1CC(Br)CCC1=O:

bond	radicals formed	bond dissociation enthalpy (kcal/mol)
N-H	[NH]C1CC(Br)CCC1=O + [H]	100.6
C-H	NC1C[C](Br)CCC1=O + [H]	98.2
C-H	NC1[CH]C(Br)CCC1=O + [H]	96.4
C-H	NC1CC(Br)[CH]CC1=O + [H]	96.0
C-H	NC1CC(Br)C[CH]C1=O + [H]	93.0
C-N	[NH2] + O=C1[CH]CC(Br)CC1	79.9
C-H	N[C]1CC(Br)CCC1=O + [H]	75.1
C-Br	NC1C[CH]CCC1=O + [Br]	71.4

NC1CC(C(F)(F)F)CCC1=O:

bond	radicals formed	bond dissociation enthalpy (kcal/mol)
C-F	NC1CC([C](F)F)CCC1=O + [F]	127.7
N-H	[NH]C1CC(C(F)(F)F)CCC1=O + [H]	101.1
C-H	NC1[CH]C(C(F)(F)F)CCC1=O + [H]	100.4
C-H	NC1C[C](C(F)(F)F)CCC1=O + [H]	100.0
C-H	NC1CC(C(F)(F)F)[CH]CC1=O + [H]	99.8
C-C	NC1C[CH]CCC1=O + F[C](F)F	99.6
C-H	NC1CC(C(F)(F)F)C[CH]C1=O + [H]	92.2
C-N	[NH2] + O=C1[CH]CC(C(F)(F)F)CC1	79.0
C-H	N[C]1CC(C(F)(F)F)CCC1=O + [H]	74.3

NC1CC(C=O)CCC1=O:

bond	radicals formed	bond dissociation enthalpy (kcal/mol)
N-H	[NH]C1CC(C=O)CCC1=O + [H]	100.9
C-H	NC1CC(C=O)[CH]CC1=O + [H]	99.3
C-H	NC1[CH]C(C=O)CCC1=O + [H]	99.1
C-H	NC1CC(C=O)C[CH]C1=O + [H]	91.7
C-H	NC1CC([C]=O)CCC1=O + [H]	89.5
C-H	NC1C[C](C=O)CCC1=O + [H]	87.5
C-C	NC1C[CH]CCC1=O + [CH]=O	82.3
C-N	[NH2] + O=CC1C[CH]C(=O)CC1	79.6
C-H	N[C]1CC(C=O)CCC1=O + [H]	74.3

NC1CC(Cl)CCC1=O:

bond	radicals formed	bond dissociation enthalpy (kcal/mol)
N-H	[NH]C1CC(Cl)CCC1=O + [H]	100.6
C-H	NC1[CH]C(Cl)CCC1=O + [H]	98.3
C-H	NC1CC(Cl)[CH]CC1=O + [H]	98.0
C-H	NC1C[C](Cl)CCC1=O + [H]	97.2
C-H	NC1CC(Cl)C[CH]C1=O + [H]	93.1
C-Cl	NC1C[CH]CCC1=O + [Cl]	85.4
C-N	[NH2] + O=C1[CH]CC(Cl)CC1	79.8
C-H	N[C]1CC(Cl)CCC1=O + [H]	75.0

NC1CC(F)CCC1=O:

bond	radicals formed	bond dissociation enthalpy (kcal/mol)
C-F	NC1C[CH]CCC1=O + [F]	114.9
N-H	[NH]C1CC(F)CCC1=O + [H]	100.7
C-H	NC1[CH]C(F)CCC1=O + [H]	100.2
C-H	NC1CC(F)[CH]CC1=O + [H]	100.0
C-H	NC1C[C](F)CCC1=O + [H]	99.8
C-H	NC1CC(F)C[CH]C1=O + [H]	94.0
C-N	[NH2] + O=C1[CH]CC(F)CC1	79.6
C-H	N[C]1CC(F)CCC1=O + [H]	75.1

NC1CC(O)CCC1=O:

bond	radicals formed	bond dissociation enthalpy (kcal/mol)
O-H	NC1CC([O])CCC1=O + [H]	106.4
N-H	[NH]C1CC(O)CCC1=O + [H]	100.5
C-H	NC1CC(O)[CH]CC1=O + [H]	100.4
C-H	NC1[CH]C(O)CCC1=O + [H]	99.5
C-O	NC1C[CH]CCC1=O + [OH]	95.9
C-H	NC1C[C](O)CCC1=O + [H]	94.8
C-H	NC1CC(O)C[CH]C1=O + [H]	90.8
C-N	[NH2] + O=C1[CH]CC(O)CC1	79.9
C-H	N[C]1CC(O)CCC1=O + [H]	74.9

NC1CCC(=O)C(Br)C1:

bond	radicals formed	bond dissociation enthalpy (kcal/mol)
N-H	[NH]C1CCC(=O)C(Br)C1 + [H]	101.0
C-H	NC1[CH]CC(=O)C(Br)C1 + [H]	99.6
C-H	NC1[CH]C(Br)C(=O)CC1 + [H]	95.9
C-H	NC1C[CH]C(=O)C(Br)C1 + [H]	91.9
C-H	N[C]1CCC(=O)C(Br)C1 + [H]	91.4
C-H	NC1CCC(=O)[C](Br)C1 + [H]	89.2
C-N	[NH2] + O=C1CC[CH]CC1Br	86.9
C-Br	NC1C[CH]C(=O)CC1 + [Br]	61.3

NC1CCC(=O)C(C(F)(F)F)C1:

bond	radicals formed	bond dissociation enthalpy (kcal/mol)
C-F	NC1CCC(=O)C([C](F)F)C1 + [F]	126.6
N-H	[NH]C1CCC(=O)C(C(F)(F)F)C1 + [H]	101.6
C-H	NC1[CH]C(C(F)(F)F)C(=O)CC1 + [H]	100.4
C-H	NC1[CH]CC(=O)C(C(F)(F)F)C1 + [H]	99.9
C-H	NC1CCC(=O)[C](C(F)(F)F)C1 + [H]	94.6
C-H	NC1C[CH]C(=O)C(C(F)(F)F)C1 + [H]	92.6
C-H	N[C]1CCC(=O)C(C(F)(F)F)C1 + [H]	92.0
C-C	NC1C[CH]C(=O)CC1 + F[C](F)F	89.3
C-N	[NH2] + O=C1CC[CH]CC1C(F)(F)F	87.6